Bonds broken and formed, computed (gas phase, 298.15 K, bond dissociation enthalpies in kJ/mol, ±2 kJ/mol)

O=CC(O)C(O)C=O + hydrogen peroxide, OO -> 2 O=CC(O)O; broken C-C in O=CC(O)C(O)C=O 216, O-O in hydrogen peroxide, OO 210; formed C-O in O=CC(O)O 334, C-O in O=CC(O)O 334; ΔH 426 - 668 = -242 kJ/mol

O=CC(O)C(O)O + methane, C -> methanol, CO + O=CCC(O)O; broken O-C in O=CC(O)C(O)O 377, C-H in methane, C 438; formed O-C in methanol, CO 384, C-H in O=CCC(O)O 396; ΔH 815 - 780 = 35 kJ/mol